Computed bond lengths and angles of COC(=O)N1CC[C@H](F)C1 (gas phase, atoms numbered as in the SMILES, hydrogens last):

bond	length (Å)
C1-O2	1.429
O2-C3	1.352
C3=O4	1.213
C3-N5	1.348
N5-C6	1.459
C6-C7	1.526
C7-C8	1.517
C8-F9	1.394
C8-C10	1.516
C10-N5	1.456

angle	value (degrees)
C1-O2-C3	113.6
O2-C3-O4	124.2
O2-C3-N5	111.1
O4-C3-N5	124.7
C3-N5-C6	125.9
C3-N5-C10	120.4
C6-N5-C10	113.3
N5-C6-C7	102.0
C6-C7-C8	103.1
C7-C8-F9	108.4
C7-C8-C10	104.2
F9-C8-C10	108.8
C8-C10-N5	103.0